A distorted molecule: calculated positions (bohr), displacements from the relaxed shape (bohr), forces (hartree/bohr, ±0.00018) and work on the way back, half of force times distance (hartree); atoms in the order of the SMILES, hydrogens last

C#CCc1cc(C)no1:

atom	x (bohr)	y (bohr)	z (bohr)	dx (bohr)	dy (bohr)	dz (bohr)	Fx (hartree/bohr)	Fy (hartree/bohr)	Fz (hartree/bohr)	work (hartree)
C1	3.630	5.587	0.448	0.012	-0.034	-0.003	0.0121	0.0311	-0.0182	0.0004
C2	2.778	3.943	1.730	-0.031	0.043	0.029	-0.0072	-0.0106	0.0069	0.0000
C3	1.802	1.853	3.171	-0.025	0.051	-0.025	-0.0020	-0.0201	0.0076	0.0006
C4	0.352	-0.017	1.601	0.007	-0.001	-0.033	0.0100	0.0135	0.0491	0.0008
C5	-0.265	-0.075	-0.785	0.026	0.046	0.054	-0.0293	-0.0344	-0.0519	0.0026
C6	-1.744	-2.414	-1.074	-0.020	-0.021	-0.040	0.0297	0.0233	0.0669	0.0019
C7	-2.906	-3.527	-3.243	0.023	-0.012	0.074	-0.0169	0.0118	-0.0584	0.0024
N8	-1.921	-3.515	1.183	-0.005	0.019	0.032	-0.0035	0.0031	-0.0211	0.0003
O9	-0.624	-1.990	2.897	-0.030	0.032	0.025	0.0026	0.0009	-0.0095	0.0001
H10	4.330	7.193	-0.593	-0.011	0.048	0.043	-0.0034	-0.0110	0.0053	0.0001
H11	0.624	2.442	4.755	-0.009	-0.079	0.041	-0.0015	0.0043	-0.0021	0.0002
H12	3.367	0.830	4.041	-0.019	0.034	-0.053	0.0020	0.0003	0.0003	0.0000
H13	0.157	1.176	-2.290	-0.033	-0.033	0.005	0.0057	0.0104	-0.0044	0.0003
H14	-4.317	-2.198	-4.124	-0.023	0.011	0.007	0.0135	-0.0100	0.0092	0.0002
H15	-3.923	-5.202	-2.817	-0.032	0.054	-0.006	-0.0060	-0.0154	0.0077	0.0003
H16	-1.549	-3.960	-4.790	-0.039	-0.034	-0.041	-0.0058	0.0029	0.0125	0.0002

Sum of the work: 0.0105 hartree. Energy above the relaxed shape: 0.0103 hartree